Computed weakest bonds (isolated molecules, 298.15 K, ±2 kJ/mol):

molecule: weakest bond; bond dissociation enthalpy (kJ/mol)
- C#CCC(O)CC(=O)OO: O-O; 193.7